# Calculated vibrations (isolated molecules, harmonic)

## COc1ccc(C(=S)CCc2ccccc2)cc1, C16H16OS

Vibrational wavenumbers, cm⁻¹: 8, 30, 41, 63, 80, 97, 123, 174, 181, 248, 254, 283, 324, 361, 368, 411, 416, 421, 447, 496, 510, 529, 559, 627, 631, 644, 669, 712, 744, 762, 778, 810, 812, 855, 860, 882, 930, 947, 951, 973, 987, 1000, 1004, 1018, 1025, 1050, 1050, 1078, 1096, 1132, 1142, 1172, 1182, 1196, 1199, 1212, 1215, 1219, 1238, 1292, 1305, 1327, 1339, 1340, 1356, 1365, 1375, 1454, 1479, 1488, 1492, 1501, 1507, 1517, 1533, 1548, 1616, 1632, 1648, 1653, 3026, 3045, 3065, 3097, 3098, 3122, 3160, 3163, 3170, 3182, 3192, 3196, 3204, 3210, 3217, 3232
Zero-point energy: 7.586 eV
Entropy at 298.15 K (vibrations below 60 cm^-1 counted as 60): 538.1 J/(mol K)
Rotational constants (GHz): 0.475, 0.347, 0.234

## COc1ccc(C(=S)COC(F)(F)F)cc1, C10H9F3O2S

Vibrational wavenumbers, cm⁻¹: 25, 30, 46, 64, 101, 125, 143, 178, 193, 243, 252, 304, 313, 398, 420, 433, 443, 464, 504, 538, 573, 625, 639, 644, 655, 716, 745, 818, 824, 855, 890, 951, 965, 996, 1025, 1068, 1074, 1085, 1136, 1182, 1184, 1192, 1209, 1214, 1258, 1267, 1298, 1315, 1332, 1349, 1360, 1420, 1461, 1480, 1508, 1515, 1516, 1550, 1617, 1649, 3030, 3049, 3103, 3149, 3167, 3199, 3210, 3213, 3227
Zero-point energy: 4.880 eV
Entropy at 298.15 K (vibrations below 60 cm^-1 counted as 60): 517.3 J/(mol K)
Rotational constants (GHz): 0.637, 0.268, 0.199

## COc1ccc(C(=S)C[Si](C)(C)C)cc1, C12H18OSSi

Vibrational wavenumbers, cm⁻¹: 14, 19, 41, 77, 98, 135, 139, 151, 163, 166, 176, 184, 214, 217, 235, 256, 288, 306, 329, 413, 424, 472, 495, 517, 568, 633, 644, 663, 679, 682, 704, 706, 717, 742, 780, 807, 820, 824, 850, 866, 872, 873, 961, 966, 985, 1026, 1078, 1119, 1132, 1141, 1182, 1197, 1213, 1217, 1289, 1291, 1298, 1302, 1310, 1335, 1344, 1448, 1453, 1455, 1458, 1460, 1468, 1470, 1475, 1481, 1508, 1517, 1549, 1616, 1650, 3026, 3027, 3027, 3029, 3054, 3098, 3107, 3110, 3111, 3112, 3113, 3114, 3119, 3162, 3198, 3200, 3215, 3222
Zero-point energy: 7.340 eV
Entropy at 298.15 K (vibrations below 60 cm^-1 counted as 60): 568.5 J/(mol K)
Rotational constants (GHz): 0.829, 0.256, 0.222

## COc1ccc(CC=S)cc1, C9H10OS

Vibrational wavenumbers, cm⁻¹: 25, 40, 81, 124, 209, 218, 270, 317, 352, 400, 425, 450, 526, 553, 645, 720, 737, 803, 823, 843, 849, 924, 948, 980, 1006, 1032, 1083, 1126, 1157, 1181, 1183, 1196, 1214, 1225, 1285, 1295, 1337, 1353, 1397, 1454, 1475, 1480, 1507, 1517, 1554, 1630, 1664, 3022, 3039, 3089, 3090, 3112, 3158, 3173, 3177, 3208, 3220
Zero-point energy: 4.581 eV
Entropy at 298.15 K (vibrations below 60 cm^-1 counted as 60): 429.7 J/(mol K)
Rotational constants (GHz): 3.097, 0.387, 0.363

## CP(C)C(=S)CBr, C4H8BrPS

Vibrational wavenumbers, cm⁻¹: 51, 65, 116, 183, 192, 209, 230, 251, 293, 331, 486, 555, 667, 690, 736, 836, 858, 889, 909, 969, 1037, 1162, 1196, 1252, 1315, 1330, 1460, 1462, 1468, 1477, 1486, 3032, 3037, 3086, 3121, 3125, 3137, 3151, 3175
Zero-point energy: 3.039 eV
Entropy at 298.15 K (vibrations below 60 cm^-1 counted as 60): 419.5 J/(mol K)
Rotational constants (GHz): 1.709, 0.750, 0.572

## CP(C)C(=S)CC1CC1, C7H13PS

Vibrational wavenumbers, cm⁻¹: 32, 47, 70, 128, 176, 183, 210, 230, 249, 284, 326, 364, 382, 545, 604, 692, 739, 780, 808, 835, 842, 878, 890, 910, 956, 958, 979, 1030, 1056, 1078, 1132, 1162, 1199, 1201, 1229, 1272, 1310, 1316, 1332, 1415, 1458, 1463, 1472, 1476, 1477, 1487, 1518, 3027, 3033, 3037, 3090, 3121, 3125, 3132, 3142, 3147, 3150, 3161, 3229, 3242
Zero-point energy: 5.010 eV
Entropy at 298.15 K (vibrations below 60 cm^-1 counted as 60): 445.8 J/(mol K)
Rotational constants (GHz): 1.661, 0.796, 0.618